Computed geometry and vibrations (isolated molecules, Å, at the energy minimum)

**CS[C@H](O)CC(C)=O, C5H10O2S**

18
CS[C@H](O)CC(C)=O
H 1.7424 -1.9123 -2.3361
O -1.8533 0.5113 -0.0259
C 0.2522 -1.4083 -0.8874
H 1.2860 -3.2439 -1.2332
H -0.1980 0.2354 -2.1257
C 0.2659 0.0866 -1.1463
S 0.3833 0.7928 1.4691
H 2.3033 -1.8942 -0.6726
H -0.6334 2.8961 2.0622
H -1.8471 -0.4537 0.0549
O -0.7069 -1.9577 -0.3823
C 1.4679 -2.1773 -1.3149
C -0.6852 1.8743 2.4320
H -1.7079 1.5116 2.3886
H -0.3301 1.8463 3.4585
H -0.5186 1.9479 -0.4111
H 1.2927 0.4462 -1.2125
C -0.5131 0.8989 -0.1173

Vibrational wavenumbers, cm⁻¹: 20, 69, 95, 140, 153, 197, 227, 312, 327, 408, 474, 498, 633, 653, 706, 748, 821, 866, 972, 982, 987, 1003, 1052, 1115, 1199, 1228, 1282, 1292, 1354, 1382, 1407, 1452, 1470, 1474, 1477, 1484, 1494, 1762, 3038, 3042, 3051, 3076, 3102, 3112, 3142, 3160, 3167, 3686
Zero-point energy: 92.6 kcal/mol
Entropy at 298.15 K (vibrations below 60 cm^-1 counted as 60): 413.4 J/(mol K)
Rotational constants (GHz): 3.093, 1.042, 0.939

**CC(C)[C@H](C[C@H]1CO1)C(=O)O, C8H14O3**

25
CC(C)[C@H](C[C@H]1CO1)C(=O)O
H 0.8399 -0.2831 2.3604
C 0.1291 -0.4406 -0.4018
O 1.9241 1.9608 -1.2284
H -0.0017 1.8654 -2.1004
C 0.9111 -1.2524 1.8673
C -1.5458 -1.2441 1.3453
H -2.3117 -1.3333 0.5744
C -0.0530 1.0349 -0.0589
H 1.2569 3.9557 -1.5376
H -1.1108 1.2568 0.0852
C -0.7527 -0.8191 -1.5668
C 0.4928 1.9235 -1.1376
H 0.4754 1.2582 0.8677
H -0.0505 -2.4146 0.3686
H 1.9184 -1.3547 1.4645
O -1.6741 -0.1739 -1.9994
H -1.7350 -2.0084 2.0983
O -0.4083 -2.0146 -2.0901
H 1.3689 3.4188 0.2156
H 0.7710 -2.0173 2.6307
C 1.2289 3.1441 -0.8227
C -0.1409 -1.4055 0.7755
H -1.0282 -2.1814 -2.8113
H 1.1612 -0.6032 -0.7234
H -1.6649 -0.2721 1.8248

Vibrational wavenumbers, cm⁻¹: 44, 48, 73, 76, 136, 179, 213, 241, 250, 288, 330, 364, 395, 430, 520, 553, 593, 637, 728, 788, 829, 858, 886, 935, 953, 965, 989, 1000, 1040, 1099, 1130, 1138, 1155, 1165, 1180, 1196, 1218, 1267, 1278, 1290, 1310, 1355, 1374, 1388, 1411, 1426, 1430, 1455, 1473, 1492, 1506, 1512, 1518, 1535, 1803, 3034, 3037, 3049, 3054, 3062, 3106, 3110, 3112, 3115, 3115, 3118, 3151, 3205, 3768
Zero-point energy: 135.1 kcal/mol
Entropy at 298.15 K (vibrations below 60 cm^-1 counted as 60): 457.6 J/(mol K)
Rotational constants (GHz): 1.340, 0.804, 0.619

**CC(C)[C@H](C[C@@H]1CO1)C(=O)O, C8H14O3**

25
CC(C)[C@H](C[C@@H]1CO1)C(=O)O
C -0.5569 -0.9856 -0.4817
H -2.2061 0.4246 -0.2957
H 0.8933 1.3542 1.6879
H -0.9751 -2.8743 -1.4465
H 0.4968 3.9692 -1.0668
H -0.0096 -0.9437 1.5982
C 0.3000 -0.4536 0.6724
O 2.3554 -0.6940 -0.5817
C -0.0323 3.2466 -0.4598
H -0.2125 -0.5105 -1.4025
H -2.6296 -1.1013 -1.0590
H 0.6561 -2.7702 -0.7950
H 1.3958 1.6406 -0.8709
O -0.6252 2.1677 -1.1873
O 2.3702 -1.1426 1.6094
H 3.2992 -1.2837 1.3851
H -0.6479 3.6512 0.3345
H -2.3801 -1.0446 0.6835
C 0.4900 1.8888 -0.3294
C 1.7580 -0.7802 0.4610
C 0.1973 1.0686 0.8948
H -0.7207 -2.9995 0.2928
C -2.0282 -0.6476 -0.2718
C -0.3825 -2.4951 -0.6149
H -0.8056 1.3151 1.2434

Vibrational wavenumbers, cm⁻¹: 32, 65, 81, 104, 143, 176, 217, 243, 249, 284, 333, 354, 408, 439, 454, 553, 634, 669, 766, 801, 825, 858, 884, 932, 937, 959, 978, 1007, 1039, 1099, 1128, 1143, 1153, 1163, 1179, 1196, 1207, 1256, 1278, 1298, 1300, 1344, 1358, 1388, 1406, 1423, 1429, 1465, 1480, 1492, 1508, 1511, 1528, 1536, 1807, 3027, 3029, 3038, 3052, 3066, 3098, 3100, 3106, 3109, 3119, 3139, 3151, 3204, 3762
Zero-point energy: 135.1 kcal/mol
Entropy at 298.15 K (vibrations below 60 cm^-1 counted as 60): 452.6 J/(mol K)
Rotational constants (GHz): 1.364, 0.881, 0.646

**C=CCC(=O)CC(=O)Cc1ccccc1, C13H14O2**

29
C=CCC(=O)CC(=O)Cc1ccccc1
C -0.0789 2.0331 -2.1638
H 1.6173 2.9432 -1.2107
H -1.7936 -0.5974 2.7776
H 0.7815 -0.1341 1.5630
H 2.6032 -1.8390 -1.2087
H -2.8219 -0.9823 1.3822
C 1.0016 -0.3986 -1.2862
H -0.4930 2.9708 -2.5062
H 0.7650 -1.5715 2.5794
C -1.4097 1.8621 1.9975
H -1.7498 0.9841 0.1303
H -0.7015 -1.2996 -2.2212
C -0.1894 -0.3703 -2.0096
C 1.5954 -1.7005 -0.8186
C 1.6923 -1.8637 0.6901
H -1.2789 2.8572 1.5980
O 2.6013 -2.4864 1.1898
H -1.3230 1.7385 3.0695
C -0.7241 0.8362 -2.4525
C -1.8566 -0.5800 1.6868
C -0.7920 -1.5081 1.1306
H -1.6444 0.8390 -3.0200
C -1.6750 0.8287 1.2005
C 1.6436 0.8096 -1.0057
C 1.1072 2.0171 -1.4355
C 0.6319 -1.2164 1.5560
O -1.0673 -2.4420 0.4106
H 2.5747 0.8021 -0.4514
H 0.9840 -2.5321 -1.1717

Vibrational wavenumbers, cm⁻¹: 15, 32, 45, 66, 74, 84, 110, 156, 211, 246, 319, 324, 379, 402, 410, 440, 474, 508, 548, 595, 620, 628, 684, 712, 749, 782, 845, 859, 864, 891, 926, 943, 948, 954, 976, 991, 1007, 1019, 1024, 1051, 1069, 1099, 1156, 1173, 1186, 1188, 1201, 1227, 1253, 1267, 1300, 1315, 1329, 1336, 1360, 1368, 1438, 1454, 1455, 1472, 1488, 1534, 1630, 1653, 1689, 1765, 1770, 3039, 3048, 3060, 3099, 3108, 3113, 3142, 3164, 3165, 3178, 3187, 3196, 3207, 3236
Zero-point energy: 148.7 kcal/mol
Entropy at 298.15 K (vibrations below 60 cm^-1 counted as 60): 509.9 J/(mol K)
Rotational constants (GHz): 0.707, 0.579, 0.426

**N#CCC1=C[C@H](C(F)F)C1, C7H7F2N**

17
N#CCC1=C[C@H](C(F)F)C1
F 1.2536 -3.0478 0.4316
C -0.3998 1.8290 -1.3192
N -3.0170 1.7249 -1.4094
C -0.1605 0.3715 0.9891
C 0.8968 -0.7587 0.7857
H -1.1745 0.0228 1.1853
H 1.6742 -0.5270 -1.4512
H 0.0031 1.7420 -2.3271
H 0.1143 1.1122 1.7378
H -0.5768 -2.2805 0.2913
H 1.7756 -0.6916 1.4265
C -1.8630 1.7802 -1.3832
C 0.1401 0.7432 -0.4468
F 0.0616 -2.4594 2.1681
C 0.3356 -2.1459 0.8738
H -0.1147 2.8079 -0.9294
C 1.0515 -0.2227 -0.6228

Vibrational wavenumbers, cm⁻¹: 40, 58, 85, 138, 185, 300, 330, 355, 368, 431, 489, 529, 584, 724, 817, 898, 906, 937, 963, 990, 999, 1083, 1106, 1122, 1185, 1195, 1218, 1227, 1242, 1308, 1326, 1332, 1389, 1446, 1465, 1485, 1685, 2301, 3054, 3064, 3082, 3096, 3111, 3121, 3213
Zero-point energy: 80.0 kcal/mol
Entropy at 298.15 K (vibrations below 60 cm^-1 counted as 60): 409.7 J/(mol K)
Rotational constants (GHz): 2.858, 0.628, 0.587

**CC/C=C/[S@](C)=O, C5H10OS**

17
CC/C=C/[S@](C)=O
S -1.3221 -0.6036 -1.8094
C -0.0508 -0.3059 -0.6073
C 2.0780 0.0815 1.3705
O -2.4838 -1.1811 -1.0956
C -0.2071 -0.7645 0.6318
H 2.6064 -0.4353 0.5697
H 2.7451 0.1371 2.2286
H 1.8748 1.0996 1.0390
H -2.4878 1.1568 -2.8627
H -2.0543 1.5630 -1.1737
H -1.1440 -1.2669 0.8523
C -1.7061 1.1282 -2.1079
H -0.8148 1.6375 -2.4711
H 0.3095 -0.1429 2.5792
C 0.7946 -0.6437 1.7376
H 1.0248 -1.6509 2.0947
H 0.8375 0.1913 -0.9758

Vibrational wavenumbers, cm⁻¹: 69, 111, 151, 205, 226, 236, 280, 314, 382, 474, 525, 693, 720, 775, 826, 905, 950, 976, 994, 1037, 1109, 1110, 1121, 1221, 1297, 1321, 1330, 1382, 1420, 1454, 1472, 1480, 1508, 1515, 1681, 3029, 3041, 3043, 3058, 3114, 3124, 3149, 3152, 3160, 3181
Zero-point energy: 89.1 kcal/mol
Entropy at 298.15 K (vibrations below 60 cm^-1 counted as 60): 384.6 J/(mol K)
Rotational constants (GHz): 4.793, 1.078, 0.958